**Geometry and vibrations (computed, isolated molecules, Å, at the energy minimum)**

C[C@@]1(C#N)[C@@H](N/C=N/O)CS[C@@H]1F, C7H10FN3OS

23
C[C@@]1(C#N)[C@@H](N/C=N/O)CS[C@@H]1F
N 1.8425 1.3971 2.4849
N -2.5393 1.1702 -0.8258
H -0.9611 0.0227 1.0231
H 3.1594 -0.7180 0.0708
O -3.5822 1.9883 -1.3149
H 1.8616 -2.3110 1.5052
H -0.2588 -1.1300 -1.6938
H -1.7767 -1.2679 -0.7876
H 1.9465 -1.1789 -1.1288
S -0.0689 -2.7069 0.1331
C -0.6978 -1.2131 -0.7016
C 1.1241 -0.3995 0.7149
C 0.9231 -1.7929 1.3197
H 2.3109 0.5288 -0.8471
C 2.2041 -0.4425 -0.3719
H -4.3543 1.4365 -1.1800
C 1.5249 0.5698 1.7418
H 0.4091 1.8916 -0.1564
C -1.4388 1.8121 -0.8910
F 0.2733 -1.6758 2.5344
H -1.3898 2.8335 -1.2532
C -0.2743 -0.0364 0.1729
N -0.2376 1.2224 -0.5485

Harmonic vibrations (cm^-1): 45, 86, 100, 107, 134, 166, 186, 212, 233, 258, 297, 308, 333, 371, 404, 414, 466, 482, 516, 560, 578, 654, 710, 752, 789, 819, 917, 952, 959, 972, 1006, 1024, 1052, 1092, 1126, 1167, 1198, 1223, 1240, 1256, 1285, 1299, 1354, 1358, 1393, 1423, 1446, 1495, 1499, 1514, 1522, 1717, 2288, 3032, 3061, 3086, 3112, 3143, 3156, 3158, 3171, 3563, 3857
Zero-point energy: 110.2 kcal/mol
Entropy at 298.15 K (vibrations below 60 cm^-1 counted as 60): 478.7 J/(mol K)
Rotational constants (GHz): 0.978, 0.499, 0.405

C[C@@]1(C#N)[C@@H](NS(=O)(=O)c2cnnnc2)CC[C@H]1[N+](=O)[O-], C10H12N6O4S

33
C[C@@]1(C#N)[C@@H](NS(=O)(=O)c2cnnnc2)CC[C@H]1[N+](=O)[O-]
H -0.1097 2.5815 -2.7262
C -1.0156 -2.9233 2.2908
N 1.3366 -4.1034 1.7717
N 0.2271 -4.8121 1.8685
C -0.1729 -0.6117 -1.5374
C 0.1011 -2.1178 2.1538
H -1.1041 -1.0905 -1.2466
C -0.4049 0.3918 -2.6803
H 0.5204 -1.3931 -1.8396
N 2.9841 1.6701 -1.9712
N -1.7326 2.1661 -1.5268
C 0.5015 2.7350 0.1981
H 2.2341 -2.2491 1.8418
C 1.9390 1.6763 -1.4755
N -0.9397 -4.2466 2.1443
S 0.0050 -0.3567 2.2730
C 0.3850 0.1849 -0.3357
O -1.0523 -0.0616 3.1767
H -1.9910 -2.5218 2.5285
H 1.2090 2.5320 0.9994
H 1.3504 -0.1969 -0.0100
C -0.3823 1.7776 -2.0509
H -1.4826 0.2137 0.6877
C 1.2919 -2.7740 1.9149
H -1.3287 0.2086 -3.2232
C 0.6023 1.6456 -0.8637
H 0.4155 0.3569 -3.3955
N -0.4848 0.1412 0.8219
O -2.0853 3.3178 -1.6860
H -0.4974 2.7583 0.6273
O -2.3882 1.3025 -0.9507
O 1.3445 0.0914 2.4579
H 0.7241 3.7071 -0.2369

Harmonic vibrations (cm^-1): 4, 19, 28, 33, 74, 92, 109, 131, 146, 168, 175, 192, 210, 248, 266, 285, 303, 329, 340, 357, 367, 403, 419, 448, 479, 499, 511, 553, 569, 614, 625, 665, 667, 718, 758, 775, 779, 812, 872, 886, 906, 927, 933, 946, 952, 972, 992, 1011, 1040, 1071, 1080, 1088, 1135, 1154, 1170, 1180, 1182, 1202, 1216, 1235, 1256, 1277, 1308, 1328, 1354, 1354, 1362, 1374, 1380, 1410, 1420, 1432, 1481, 1485, 1495, 1505, 1509, 1566, 1587, 1615, 2286, 3058, 3080, 3087, 3104, 3130, 3144, 3146, 3148, 3151, 3201, 3208, 3590
Zero-point energy: 151.8 kcal/mol
Entropy at 298.15 K (vibrations below 60 cm^-1 counted as 60): 595.8 J/(mol K)
Rotational constants (GHz): 0.517, 0.187, 0.181

C[C@@]1(C#N)[C@H](NS(=O)(=O)c2cnnnc2)CC[C@H]1[N+](=O)[O-], C10H12N6O4S

33
C[C@@]1(C#N)[C@H](NS(=O)(=O)c2cnnnc2)CC[C@H]1[N+](=O)[O-]
S -0.7628 0.7751 -2.2447
H -1.2916 -0.7396 1.1966
H 3.8534 0.5712 0.0337
N 1.6369 2.9657 1.5734
C 1.7776 0.5100 0.6526
H 0.2547 -1.4725 2.8367
H -3.5043 1.8261 -1.9323
C 1.7377 1.8859 1.1703
N -4.6690 -1.1062 -1.1261
C 0.3629 0.1758 0.1161
C -0.4976 -0.0172 1.3704
H 0.4296 0.2048 3.3319
C -2.4378 -1.3354 -1.6366
N -4.6280 0.1934 -1.3737
C -3.4757 0.7638 -1.7336
H 2.6899 1.0609 -1.2095
C 2.8749 0.3652 -0.3941
O 0.0426 -0.2555 -2.8044
H -0.9631 0.9316 1.6386
O -1.0492 1.9977 -2.9104
H 2.8699 -0.6447 -0.8011
H -1.6072 -2.0175 -1.7564
O 1.5053 -2.4754 0.8657
O 3.5059 -2.0533 1.5930
N -3.6038 -1.8761 -1.2705
C 1.8852 -0.4122 1.8889
H 2.6563 -0.0898 2.5795
C -2.3144 0.0236 -1.8544
H 0.4563 -0.7586 -0.4340
H -0.4300 2.0632 -0.4491
N 2.3346 -1.7668 1.4210
N -0.1116 1.1769 -0.8174
C 0.4725 -0.4700 2.4801

Harmonic vibrations (cm^-1): 16, 20, 34, 47, 52, 79, 89, 118, 128, 166, 174, 194, 203, 236, 267, 286, 295, 308, 339, 356, 377, 397, 414, 460, 466, 495, 501, 568, 586, 615, 621, 666, 684, 702, 736, 775, 779, 798, 824, 891, 924, 933, 938, 953, 964, 972, 993, 1036, 1040, 1063, 1087, 1094, 1144, 1156, 1172, 1182, 1185, 1199, 1220, 1236, 1272, 1283, 1323, 1334, 1350, 1359, 1364, 1374, 1380, 1401, 1420, 1429, 1480, 1481, 1495, 1505, 1508, 1566, 1587, 1615, 2284, 3055, 3062, 3092, 3112, 3124, 3141, 3146, 3147, 3155, 3201, 3204, 3566
Zero-point energy: 151.6 kcal/mol
Entropy at 298.15 K (vibrations below 60 cm^-1 counted as 60): 603.6 J/(mol K)
Rotational constants (GHz): 0.487, 0.200, 0.179

C[C@]1(C#N)[C@@H](NS(=O)(=O)c2cnnnc2)CC[C@H]1[N+](=O)[O-], C10H12N6O4S

33
C[C@]1(C#N)[C@@H](NS(=O)(=O)c2cnnnc2)CC[C@H]1[N+](=O)[O-]
O 2.6813 0.1214 1.1672
C -2.2548 -1.0264 1.3197
C -2.0327 -2.2166 1.9874
C 0.0745 -0.1771 -2.2256
H 0.5785 -0.8978 -2.8665
H 3.0663 2.4133 -1.0228
N -2.4545 -3.3800 1.4876
N -3.3478 -2.3027 -0.3516
H 1.7591 2.1912 -2.1719
O -1.5594 0.4008 3.3396
N -3.0770 -3.4092 0.3208
O 4.2896 -0.2153 -0.2476
H -3.2485 -0.2471 -0.4309
H 0.5600 0.3162 1.9178
O -2.4992 1.5095 1.2970
H 1.5465 2.4131 0.8600
H 2.6848 -0.0471 -1.9803
H 0.5280 3.1944 -0.3377
N -0.1797 0.7250 1.3637
N 0.6490 -2.4165 0.2833
H 0.0581 0.7910 -2.7237
C 1.0679 2.2795 -0.1068
H -1.5232 -2.2579 2.9396
S -1.6805 0.5292 1.9293
C 2.1050 1.9272 -1.1737
C 2.2249 0.4052 -1.1077
C -2.9639 -1.1210 0.1391
C 0.7211 -1.3749 -0.2139
H -0.8491 1.3144 -0.4672
N 3.1391 0.0581 0.0317
H -0.9527 -0.5066 -2.0816
C 0.1087 1.0730 -0.0098
C 0.7807 -0.0666 -0.8645

Harmonic vibrations (cm^-1): 17, 35, 47, 56, 62, 100, 130, 140, 164, 175, 186, 206, 224, 249, 267, 282, 304, 309, 329, 357, 382, 399, 410, 454, 497, 504, 513, 570, 577, 589, 613, 637, 667, 721, 764, 776, 778, 836, 851, 890, 922, 934, 938, 949, 952, 983, 990, 999, 1039, 1051, 1087, 1094, 1101, 1156, 1170, 1176, 1182, 1215, 1217, 1221, 1252, 1290, 1308, 1330, 1347, 1353, 1358, 1374, 1379, 1407, 1418, 1423, 1480, 1493, 1502, 1505, 1512, 1567, 1588, 1618, 2291, 3050, 3079, 3090, 3099, 3127, 3136, 3139, 3145, 3148, 3198, 3211, 3580
Zero-point energy: 151.9 kcal/mol
Entropy at 298.15 K (vibrations below 60 cm^-1 counted as 60): 591.2 J/(mol K)
Rotational constants (GHz): 0.502, 0.230, 0.204